## Computed geometry and vibrations of CCOc1cccc(C[C@]23CO[C@H]2[C@@H](C)CCN3C(F)F)c1, C17H23F2NO2 (isolated molecules, Å, at the energy minimum)

45
CCOc1cccc(C[C@]23CO[C@H]2[C@@H](C)CCN3C(F)F)c1 C17H23F2NO2
C -0.27 -0.04 5.67
C -0.82 0.78 4.53
O 0.05 0.60 3.42
C -0.25 1.26 2.27
C -1.36 2.09 2.11
C -1.55 2.72 0.88
C -0.68 2.52 -0.17
C 0.42 1.67 -0.01
C 1.33 1.37 -1.18
C 0.96 0.08 -1.93
C 1.55 0.02 -3.35
O 0.26 0.23 -3.95
C -0.40 0.15 -2.66
C -1.32 -1.04 -2.45
C -0.92 -2.28 -3.23
C -1.33 -1.25 -0.93
C 0.01 -1.76 -0.43
N 1.12 -1.13 -1.16
C 2.40 -1.56 -0.88
F 2.52 -2.91 -1.03
F 2.79 -1.34 0.42
C 0.63 1.06 1.22
H -0.23 -1.09 5.40
H 0.73 0.29 5.93
H -0.91 0.07 6.55
H -1.83 0.46 4.27
H -0.86 1.84 4.79
H -2.06 2.26 2.92
H -2.40 3.38 0.76
H -0.84 3.02 -1.11
H 2.36 1.29 -0.84
H 1.29 2.20 -1.89
H 1.96 -0.96 -3.61
H 2.25 0.81 -3.61
H -0.94 1.08 -2.46
H -2.32 -0.75 -2.77
H 0.08 -2.62 -2.96
H -1.62 -3.09 -3.02
H -0.93 -2.08 -4.30
H -1.58 -0.31 -0.44
H -2.10 -1.97 -0.65
H 0.09 -2.83 -0.59
H 0.10 -1.57 0.64
H 3.13 -1.07 -1.52
H 1.48 0.40 1.37

Vibrational wavenumbers, cm⁻¹: 24, 29, 41, 56, 73, 80, 84, 118, 129, 154, 185, 200, 204, 239, 242, 249, 260, 261, 273, 302, 344, 354, 360, 426, 456, 462, 472, 497, 540, 550, 566, 591, 616, 647, 685, 719, 765, 774, 793, 811, 836, 840, 874, 880, 891, 899, 920, 930, 955, 982, 984, 988, 996, 1014, 1017, 1021, 1041, 1053, 1086, 1094, 1098, 1116, 1124, 1136, 1152, 1160, 1179, 1189, 1189, 1196, 1200, 1211, 1250, 1273, 1294, 1301, 1311, 1315, 1330, 1335, 1336, 1348, 1356, 1363, 1371, 1377, 1382, 1398, 1404, 1424, 1428, 1433, 1472, 1484, 1491, 1493, 1495, 1502, 1510, 1515, 1521, 1524, 1534, 1541, 1630, 1660, 3012, 3029, 3031, 3032, 3036, 3042, 3043, 3053, 3055, 3066, 3075, 3080, 3090, 3093, 3116, 3117, 3134, 3134, 3141, 3176, 3194, 3204, 3223
Zero-point energy: 239.4 kcal/mol
Entropy at 298.15 K (vibrations below 60 cm^-1 counted as 60): 623.5 J/(mol K)
Rotational constants (GHz): 0.433, 0.199, 0.170